# Calculated tautomeric equilibria (isolated molecules, 298.15 K, ±3 kJ/mol)

| tautomer A | tautomer B | ΔH (A to B) (kJ/mol) | ΔG (A to B) (kJ/mol) | B at equilibrium (%) |
| --- | --- | --- | --- | --- |
| CC(=O)OCOC(=O)c1cccc(C#N)c1 | C=C(O)OCOC(=O)c1cccc(C#N)c1 | 107 | 112 | <1 |
| CC(=O)OCOC(=O)c1cccc(C(C)=O)c1 | C=C(O)c1cccc(C(=O)OCOC(C)=O)c1 | 52 | 54 | <1 |
| CC(=O)OCOC(=O)c1cccc(C(C)=O)c1 | C=C(O)OCOC(=O)c1cccc(C(C)=O)c1 | 107 | 110 | <1 |
| CC(=O)OCOC(=O)c1cccc(C(C)=O)c1 | C=C(O)OCOC(=O)c1cccc(C(=C)O)c1 | 156 | 163 | <1 |
| CC(=O)OCOC(=O)c1cccc(C(C)C)c1 | C=C(O)OCOC(=O)c1cccc(C(C)C)c1 | 105 | 110 | <1 |
| CC(=O)OCOC(=O)c1cccc(C(F)(F)F)c1 | C=C(O)OCOC(=O)c1cccc(C(F)(F)F)c1 | 106 | 111 | <1 |
| CC(=O)OCOC(=O)c1cccc(C(N)=O)c1 | C=C(O)OCOC(=O)c1cccc(C(=N)O)c1 | 158 | 162 | <1 |
| CC(=O)OCOC(=O)c1cccc(C(N)=O)c1 | C=C(O)OCOC(=O)c1cccc(C(N)=O)c1 | 111 | 116 | <1 |
| CC(=O)OCOC(=O)c1cccc(C(N)=O)c1 | CC(=O)OCOC(=O)c1cccc(C(=N)O)c1 | 53 | 54 | <1 |
| CC(=O)OCOC(=O)c1cccc(C2CC2)c1 | C=C(O)OCOC(=O)c1cccc(C2CC2)c1 | 104 | 109 | <1 |
| CC(=O)OCOC(=O)c1cccc(C=O)c1 | C=C(O)OCOC(=O)c1cccc(C=O)c1 | 107 | 112 | <1 |
| CC(=O)OCOC(=O)c1cccc(CN)c1 | C=C(O)OCOC(=O)c1cccc(CN)c1 | 106 | 109 | <1 |